Reaction enthalpies from bond strengths (computed, isolated molecules, 298.15 K, bond dissociation enthalpies in kcal/mol, from a machine-learned potential, ±0.6 kcal/mol)

CSCNC(=O)c1cccc(CO)c1 + F (hydrogen fluoride) → CSCF + NC(=O)c1cccc(CO)c1: ΔH 8.9 kcal/mol
  broken: C-N in CSCNC(=O)c1cccc(CO)c1 87.8, F-H in F (hydrogen fluoride) 136.3
  formed: C-F in CSCF 104.7, N-H in NC(=O)c1cccc(CO)c1 110.5